Computed reaction enthalpies from bond strengths (gas phase, 298.15 K, bond dissociation enthalpies in kcal/mol, machine-learned potential, ±0.5 kcal/mol)

CCOc1ncco1 + hydrogen sulfide (S) → CCS + Oc1ncco1; broken C-O in CCOc1ncco1 58.8, S-H in hydrogen sulfide (S) 90.9; formed C-S in CCS 74.3, O-H in Oc1ncco1 78.4; ΔH 149.7 - 152.7 = -3.0 kcal/mol

CCOc1ncnc(C(F)F)n1 + chlorine (ClCl) → FC(F)Cl + CCOc1ncnc(Cl)n1; broken C-C in CCOc1ncnc(C(F)F)n1 99.8, Cl-Cl in chlorine (ClCl) 57.8; formed C-Cl in FC(F)Cl 86.2, C-Cl in CCOc1ncnc(Cl)n1 93.0; ΔH 157.6 - 179.2 = -21.6 kcal/mol

CCOc1ncno1 + hydrogen peroxide (OO) → CCOO + Oc1ncno1; broken O-C in CCOc1ncno1 114.9, O-O in hydrogen peroxide (OO) 50.1; formed O-O in CCOO 44.1, C-O in Oc1ncno1 122.9; ΔH 165.0 - 167.0 = -2.0 kcal/mol